# Geometry and vibrations, computed (isolated molecules, Å, at the energy minimum)

## C=CCC[C@H](C=C)c1ccncc1, C12H15N

28
C12H15N
C 2.5239 1.0090 1.3316
C -1.2796 -1.6825 1.2167
C 0.3362 0.1904 0.7665
C 1.7166 0.0229 0.7755
H 3.5997 0.8891 1.3436
H -0.5356 -0.8185 2.9969
H 0.0681 -1.5426 -0.3990
C 0.7276 2.2926 1.8602
H -1.7363 -2.2088 3.1961
C -0.5674 -0.8598 0.1743
H -0.5730 -1.3057 -3.2573
H -1.7293 0.8812 -2.6125
H -2.2528 0.4139 -0.2784
N 2.0550 2.1373 1.8683
C -0.0794 -0.4440 -2.8169
H -2.2107 -1.0815 -1.1858
C -0.1592 1.3635 1.3331
H -1.9361 -2.4464 0.8116
C -1.1761 -1.5595 2.5390
H 2.1624 -0.8652 0.3479
C 1.2246 -0.2674 -3.0262
C -0.9367 0.4613 -1.9887
H -0.3368 1.2977 -1.6255
H 0.3563 3.2108 2.2974
H -1.2221 1.5581 1.3706
H 1.7492 0.5771 -2.5977
H 1.7973 -0.9556 -3.6314
C -1.5859 -0.2670 -0.8100

Harmonic vibrations (cm^-1): 32, 38, 75, 91, 101, 131, 191, 215, 256, 316, 384, 386, 424, 441, 462, 547, 608, 656, 670, 678, 756, 774, 833, 874, 887, 890, 940, 943, 967, 977, 989, 1004, 1010, 1017, 1023, 1037, 1081, 1092, 1098, 1110, 1131, 1218, 1238, 1241, 1244, 1272, 1311, 1322, 1324, 1348, 1362, 1381, 1402, 1448, 1454, 1459, 1488, 1496, 1532, 1608, 1648, 1687, 1693, 3021, 3030, 3034, 3077, 3085, 3131, 3137, 3142, 3153, 3169, 3170, 3190, 3196, 3233, 3241
Zero-point energy: 150.6 kcal/mol
Entropy at 298.15 K (vibrations below 60 cm^-1 counted as 60): 469.5 J/(mol K)
Rotational constants (GHz): 0.955, 0.674, 0.492

## COC(=O)c1c(Cc2ccnnn2)cccc1NO, C12H12N4O3

31
C12H12N4O3
H 2.3441 2.3177 -1.9055
C -1.4149 1.7866 0.2340
N -3.2673 2.6665 -1.5166
H -0.6643 1.7132 2.2039
H -1.1925 -0.3312 2.9727
H 0.5345 2.0537 0.9762
H 0.6879 2.7068 -2.4536
C -0.3237 1.4284 1.2060
C 1.4021 1.9136 -2.2647
H 0.8235 -3.8281 1.5418
H 2.7577 -2.0706 -0.8073
C 0.5865 -2.7808 1.4558
N -1.3620 3.0284 -0.2656
O 2.5178 -3.8909 -0.0589
O 2.6447 -0.1525 -1.2337
C -0.5434 -0.8083 2.2510
H -0.7102 -2.7472 3.1497
N 1.9888 -2.6600 -0.5162
C 1.5467 0.1010 -0.7859
N -2.2767 3.4460 -1.1239
C 0.8860 -0.6574 0.3105
H -2.4948 -0.0848 0.2580
C 0.0206 -0.0421 1.2356
O 0.7958 1.0999 -1.2493
H 1.5798 1.3221 -3.1582
C -0.2669 -2.1660 2.3533
C -2.4340 0.9224 -0.1281
C -3.3512 1.4258 -1.0253
H -4.1871 0.8432 -1.3862
H 2.1927 -4.5215 -0.7058
C 1.1797 -2.0340 0.4363

Harmonic vibrations (cm^-1): 32, 37, 47, 51, 91, 118, 138, 154, 169, 203, 216, 234, 264, 309, 326, 336, 347, 367, 386, 401, 467, 482, 547, 560, 592, 632, 682, 690, 723, 747, 792, 795, 812, 841, 848, 863, 869, 908, 943, 974, 986, 997, 1010, 1013, 1023, 1080, 1102, 1106, 1151, 1153, 1185, 1190, 1203, 1227, 1249, 1274, 1301, 1323, 1325, 1343, 1352, 1400, 1431, 1448, 1479, 1485, 1497, 1504, 1506, 1521, 1580, 1614, 1631, 1646, 1753, 3051, 3068, 3130, 3155, 3180, 3184, 3193, 3199, 3209, 3241, 3538, 3821
Zero-point energy: 148.7 kcal/mol
Entropy at 298.15 K (vibrations below 60 cm^-1 counted as 60): 550.8 J/(mol K)
Rotational constants (GHz): 0.679, 0.264, 0.217

## O=C(CCO)c1cc(CCO)c2ncnnc2c1, C12H13N3O3

31
C12H13N3O3
H 0.3979 -2.4989 -0.2973
C -2.1533 -3.2908 2.8579
O -3.5249 -3.0609 2.6131
H -0.2379 -3.1017 1.8789
C -1.3577 -1.3260 1.5115
H -0.2495 3.1834 -1.7864
H -1.2702 1.2525 0.9561
C 0.1351 1.4147 -0.6351
O 2.1533 3.9243 -1.4335
C 1.2587 3.7076 -0.3653
C 0.0093 2.9094 -0.7621
N 1.7788 1.2528 -2.4061
H 2.1954 3.1042 -1.9420
H -2.0369 -4.3649 2.9843
H -1.8345 -2.8045 3.7831
C 1.0734 -0.7513 -1.3398
N 2.6076 -0.9022 -3.0340
H 0.9493 4.6943 -0.0249
C 2.5282 0.4522 -3.1264
H 3.1647 0.8927 -3.8803
C -0.5940 0.7232 0.2985
N 1.8829 -1.4996 -2.1357
C -1.2805 -2.8215 1.7067
C 0.3049 -1.4248 -0.3624
O -2.0900 -0.6363 2.1968
C 1.0034 0.6520 -1.4727
H -0.8193 3.2173 -0.1241
H -3.6438 -2.1074 2.6355
C -0.5159 -0.6895 0.4512
H -1.5924 -3.3103 0.7805
H 1.7579 3.2101 0.4740

Harmonic vibrations (cm^-1): 27, 37, 47, 92, 98, 103, 149, 168, 183, 214, 222, 254, 277, 317, 382, 409, 436, 449, 477, 498, 506, 534, 551, 579, 584, 626, 656, 691, 712, 758, 841, 869, 881, 886, 913, 925, 953, 965, 972, 980, 1022, 1054, 1068, 1080, 1103, 1106, 1115, 1158, 1180, 1218, 1225, 1253, 1259, 1267, 1292, 1330, 1365, 1389, 1397, 1403, 1418, 1431, 1440, 1449, 1457, 1479, 1481, 1511, 1517, 1526, 1548, 1618, 1658, 1733, 2995, 3035, 3037, 3048, 3084, 3091, 3101, 3112, 3196, 3211, 3215, 3699, 3816
Zero-point energy: 153.6 kcal/mol
Entropy at 298.15 K (vibrations below 60 cm^-1 counted as 60): 533.8 J/(mol K)
Rotational constants (GHz): 0.758, 0.227, 0.179

## CCO[C@H]1C[C@H]2CCC[C@@H]3OCCCC[C@H]3[C@H]21, C15H26O2

43
C15H26O2
C -1.1939 -0.1059 -0.1451
H -0.4745 3.9048 -1.2678
C 0.7500 2.3691 -0.4586
H -0.6183 -0.3732 -1.0315
C 1.4007 1.5583 -1.6039
C -2.2069 0.9811 -0.5053
H -3.0033 0.4888 -1.0664
H 2.9825 0.8188 -0.2793
H -2.5183 -2.2774 3.2878
C 2.7278 -1.2137 -1.8124
H -0.9938 3.3485 0.3067
H -2.5206 2.7842 -1.5914
O 1.8301 -0.7931 -0.8030
H -1.5724 -3.0570 2.0245
H -0.7774 0.9465 1.6718
C -0.6120 -1.3451 2.9085
C -0.6166 3.0054 -0.6624
C 1.9449 0.5808 -0.5435
H 0.5290 -1.7156 1.1064
H 2.1168 2.0744 -2.2411
H 0.6632 1.0538 -2.2272
H 2.5350 -0.6597 -2.7380
C -1.8553 -2.0872 2.4396
C -2.6231 -1.3412 1.3665
H -2.8706 -0.3299 1.7023
H 1.4865 1.4652 1.4198
H -0.9106 -0.4697 3.4952
H 1.5191 -2.9036 -2.3493
H 3.7560 -0.9911 -1.5021
H 1.4369 3.1606 -0.1534
C 0.9667 1.1645 0.5089
C 0.3133 -0.8887 1.7814
O -1.8841 -1.3169 0.1552
C -0.2180 0.3097 0.9729
H -3.5625 -1.8519 1.1502
C -1.6753 2.1419 -1.3362
H 2.7216 -3.2366 -1.1005
C 2.5373 -2.6952 -2.0263
H -0.0517 -1.9925 3.5863
H -1.2931 1.7631 -2.2870
H 1.2670 -0.5945 2.2263
H -2.6588 1.3797 0.4082
H 3.2265 -3.0594 -2.7868

Harmonic vibrations (cm^-1): 44, 56, 79, 88, 107, 120, 166, 197, 208, 246, 259, 286, 293, 309, 324, 351, 360, 379, 432, 436, 467, 491, 518, 564, 575, 607, 690, 776, 806, 814, 825, 834, 852, 868, 891, 900, 912, 934, 955, 964, 978, 990, 1002, 1037, 1045, 1068, 1077, 1089, 1101, 1116, 1127, 1143, 1145, 1155, 1164, 1171, 1181, 1191, 1219, 1231, 1235, 1249, 1253, 1274, 1280, 1289, 1299, 1306, 1307, 1324, 1332, 1343, 1357, 1361, 1380, 1382, 1387, 1390, 1392, 1400, 1406, 1409, 1413, 1417, 1425, 1445, 1476, 1482, 1488, 1488, 1492, 1494, 1496, 1505, 1509, 1512, 1533, 2972, 2981, 2987, 3006, 3008, 3012, 3017, 3024, 3027, 3030, 3031, 3040, 3048, 3051, 3057, 3061, 3063, 3069, 3071, 3074, 3080, 3088, 3108, 3123, 3129, 3134
Zero-point energy: 247.4 kcal/mol
Entropy at 298.15 K (vibrations below 60 cm^-1 counted as 60): 530.2 J/(mol K)
Rotational constants (GHz): 0.536, 0.424, 0.304